Enthalpies of homolysis, calculated (gas phase, 298.15 K, ±0.5 kcal/mol)

CC(=O)Nc1ccon1:

bond	radicals formed	enthalpy of homolysis (kcal/mol)
C-C	methyl radical, [CH3] + O=[C]Nc1ccon1	89.7
C-N	acetyl radical, C[C]=O + [NH]c1ccon1	87.0
C-N	CC([NH])=O + [c]1ccon1	116.0
C-H	[CH2]C(=O)Nc1ccon1 + hydrogen atom, [H]	98.1
N-H	CC(=O)[N]c1ccon1 + hydrogen atom, [H]	102.8
C-H	CC(=O)Nc1[c]con1 + hydrogen atom, [H]	122.3
C-H	CC(=O)Nc1c[c]on1 + hydrogen atom, [H]	118.7

CSN1CCC(F)CC1:

bond	radicals formed	enthalpy of homolysis (kcal/mol)
C-S	methyl radical, [CH3] + FC1CCN([S])CC1	57.9
N-S	C[S] + FC1CC[N]CC1	62.3
C-F	CSN1CC[CH]CC1 + fluorine atom, [F]	115.5
C-H	[CH2]SN1CCC(F)CC1 + hydrogen atom, [H]	94.2
C-H	CSN1[CH]CC(F)CC1 + hydrogen atom, [H]	93.3
C-H	CSN1C[CH]C(F)CC1 + hydrogen atom, [H]	101.5
C-H	CSN1CC[C](F)CC1 + hydrogen atom, [H]	99.8

NN1CCC(S)C1:

bond	radicals formed	enthalpy of homolysis (kcal/mol)
N-N	amino radical, [NH2] + SC1CC[N]C1	60.6
C-S	NN1C[CH]CC1 + sulfanyl radical, [SH]	72.4
N-H	[NH]N1CCC(S)C1 + hydrogen atom, [H]	80.9
C-H	NN1[CH]CC(S)C1 + hydrogen atom, [H]	91.7
C-H	NN1C[CH]C(S)C1 + hydrogen atom, [H]	96.2
C-H	NN1CC[C](S)C1 + hydrogen atom, [H]	92.0
S-H	NN1CCC([S])C1 + hydrogen atom, [H]	87.5
C-H	NN1[CH]C(S)CC1 + hydrogen atom, [H]	89.6

NC1COCO1:

bond	radicals formed	enthalpy of homolysis (kcal/mol)
C-N	amino radical, [NH2] + [CH]1COCO1	89.4
N-H	[NH]C1COCO1 + hydrogen atom, [H]	103.3
C-H	N[C]1COCO1 + hydrogen atom, [H]	96.0
C-H	NC1[CH]OCO1 + hydrogen atom, [H]	95.2
C-H	NC1CO[CH]O1 + hydrogen atom, [H]	93.5